Distorted molecules: calculated positions (Å), relaxed positions (Å), forces (eV/Å, ±0.009) and work on the way back, half of force times distance (eV); atoms in the order of the SMILES, hydrogens last

# C=C[C@@H](OC/C=C\CC(C)=O)OC(C)=O

atom	x (Å)	y (Å)	z (Å)	x0 (Å)	y0 (Å)	z0 (Å)	Fx (eV/Å)	Fy (eV/Å)	Fz (eV/Å)	work (eV)
C1	-3.333	1.224	3.023	-3.333	1.224	3.023	-0.013	-0.012	-0.022	0.000
C2	-3.105	0.732	1.810	-3.105	0.732	1.810	-0.009	-0.010	0.011	0.000
C3	-1.757	0.683	1.165	-1.757	0.683	1.165	0.007	-0.018	0.004	0.000
O4	-0.781	1.028	2.077	-0.781	1.028	2.077	0.004	0.043	-0.024	0.000
C5	0.507	1.297	1.520	0.507	1.297	1.520	-0.057	-0.108	0.257	0.000
C6	1.349	0.061	1.458	1.349	0.061	1.458	-0.057	-2.059	2.973	0.000
C7	2.123	-0.336	0.446	2.123	-0.336	0.446	-0.003	-0.171	0.247	0.000
C8	2.286	0.347	-0.873	2.286	0.347	-0.873	0.005	0.021	-0.020	0.000
C9	2.086	-0.598	-2.047	2.086	-0.598	-2.047	-0.021	-0.055	0.011	0.000
C10	1.872	0.058	-3.382	1.872	0.058	-3.382	0.017	-0.005	0.012	0.000
O11	2.103	-1.802	-1.910	2.103	-1.802	-1.910	0.005	0.047	-0.006	0.000
O12	-1.577	-0.678	0.709	-1.577	-0.678	0.709	-0.003	0.023	-0.019	0.000
C13	-1.037	-0.861	-0.514	-1.037	-0.861	-0.514	-0.009	-0.016	0.031	0.000
C14	-0.850	-2.317	-0.798	-0.850	-2.317	-0.798	-0.025	-0.005	-0.017	0.000
O15	-0.738	0.039	-1.262	-0.738	0.039	-1.262	0.011	0.012	-0.006	0.000
H16	-2.527	1.614	3.624	-2.527	1.614	3.624	0.014	0.009	0.013	0.000
H17	-4.333	1.238	3.432	-4.333	1.238	3.432	0.002	0.002	-0.002	0.000
H18	-3.909	0.333	1.205	-3.909	0.333	1.205	0.006	0.009	0.002	0.000
H19	-1.709	1.321	0.281	-1.709	1.321	0.281	-0.003	0.000	-0.008	0.000
H20	0.394	1.771	0.544	0.394	1.771	0.544	0.029	-0.046	-0.022	0.000
H21	0.960	2.018	2.200	0.960	2.018	2.200	0.003	-0.014	-0.008	0.000
H22	1.311	-0.664	2.537	1.318	-0.543	2.358	0.107	2.306	-3.398	0.444
H23	2.685	-1.254	0.562	2.685	-1.254	0.562	0.003	0.016	-0.021	0.000
H24	1.614	1.193	-0.997	1.614	1.193	-0.997	-0.013	0.022	-0.006	0.000
H25	3.304	0.743	-0.972	3.304	0.743	-0.972	-0.011	-0.001	0.011	0.000
H26	0.890	0.530	-3.370	0.890	0.530	-3.370	-0.017	0.002	-0.003	0.000
H27	1.914	-0.683	-4.175	1.914	-0.683	-4.175	0.005	0.000	0.002	0.000
H28	2.615	0.837	-3.550	2.615	0.837	-3.550	0.002	0.008	-0.006	0.000
H29	-0.656	-2.460	-1.855	-0.656	-2.460	-1.855	0.004	-0.003	-0.002	0.000
H30	0.015	-2.664	-0.236	0.015	-2.664	-0.236	0.006	0.000	0.008	0.000
H31	-1.722	-2.879	-0.476	-1.722	-2.879	-0.476	0.012	0.004	0.008	0.000

Sum of the work: 0.444 eV. Energy above the relaxed shape: 0.545 eV

# CO[C@H]1C=C[C@@H](c2ccc(F)cc2)C=C1

atom	x (Å)	y (Å)	z (Å)	x0 (Å)	y0 (Å)	z0 (Å)	Fx (eV/Å)	Fy (eV/Å)	Fz (eV/Å)	work (eV)
C1	1.571	-0.018	-2.769	1.590	0.112	-2.805	10.490	1.535	-4.137	0.274
O2	2.380	1.295	-2.657	2.143	1.378	-2.512	-3.732	-0.102	3.197	0.670
C3	1.614	1.941	-1.214	1.754	1.900	-1.240	4.104	2.331	-2.795	0.276
C4	0.171	2.079	-1.117	0.277	2.149	-1.173	4.003	3.134	-4.716	0.454
C5	-0.285	1.733	0.015	-0.503	1.721	-0.181	-10.949	0.287	-1.459	1.335
C6	0.122	0.821	0.977	-0.006	0.923	0.991	-6.652	2.342	6.632	0.592
C7	-0.797	-0.429	1.343	-0.827	-0.341	1.170	4.200	4.566	-7.239	0.764
C8	-0.975	-1.177	0.211	-0.841	-1.314	0.168	1.685	-1.611	0.468	0.213
C9	-1.564	-2.408	0.354	-1.585	-2.476	0.311	-0.172	-4.114	-5.011	0.249
C10	-2.213	-2.803	1.411	-2.319	-2.653	1.472	-0.290	8.240	6.678	0.837
F11	-2.931	-3.799	1.597	-3.042	-3.775	1.616	-1.904	-4.146	0.105	0.057
C12	-2.327	-1.645	2.537	-2.331	-1.715	2.485	3.369	-2.458	-8.944	0.312
C13	-1.682	-0.463	2.265	-1.576	-0.556	2.322	-2.770	-0.340	9.756	0.147
C14	1.433	0.657	0.904	1.456	0.601	0.875	5.673	-1.294	-2.212	0.134
C15	2.090	1.125	-0.156	2.235	1.031	-0.117	6.968	-1.429	0.829	0.589
H16	1.985	-0.196	-3.879	1.961	-0.166	-3.787	-1.303	-0.891	2.641	0.124
H17	1.920	-0.571	-1.952	1.900	-0.643	-2.077	0.360	-1.606	0.575	0.018
H18	0.669	0.210	-2.744	0.497	0.145	-2.832	-8.147	1.662	0.021	0.646
H19	2.088	3.053	-1.279	2.278	2.857	-1.200	-0.680	-2.705	0.175	0.207
H20	0.024	2.935	-1.812	-0.145	2.716	-1.994	-1.987	-1.013	0.575	0.226
H21	-1.677	1.924	-0.163	-1.564	1.943	-0.194	3.818	-0.326	1.567	0.188
H22	-0.122	1.791	1.946	-0.153	1.522	1.897	0.633	-2.753	-1.392	0.395
H23	-0.358	-1.030	-0.635	-0.262	-1.156	-0.733	0.367	0.390	-0.819	0.033
H24	-1.620	-3.301	-0.426	-1.606	-3.237	-0.456	0.533	2.408	0.784	0.069
H25	-2.861	-1.833	3.295	-2.916	-1.892	3.374	-3.977	-1.176	5.682	0.368
H26	-1.598	0.164	3.289	-1.573	0.189	3.108	-0.272	-0.649	-2.787	0.241
H27	1.939	-0.092	1.394	1.873	-0.022	1.657	0.972	-1.249	1.838	0.166
H28	3.432	0.828	-0.191	3.283	0.757	-0.145	-4.344	0.968	-0.011	0.289

Sum of the work: 9.872 eV. Energy above the relaxed shape: 11.173 eV